# Electron affinities of radicals, computed (isolated molecules, 298.15 K, from a machine-learned potential, ±2 kJ/mol)

{"radical": "COC1=C(NO)C=C[N]1", "anion": "COc1[n-]ccc1NO", "electron_affinity_kj_per_mol": 180}
{"radical": "COc1[nH]ccc1[N]O", "anion": "COc1[nH]ccc1[N-]O", "electron_affinity_kj_per_mol": 50}
{"radical": "COc1[nH]ccc1N[O]", "anion": "COc1[nH]ccc1N[O-]", "electron_affinity_kj_per_mol": 53}
{"radical": "CSC[C](C(=O)O)S(C)=O", "anion": "CSC[C-](C(=O)O)S(C)=O", "electron_affinity_kj_per_mol": 274}
{"radical": "CSCC(C([O])=O)S(C)=O", "anion": "CSCC(C(=O)[O-])S(C)=O", "electron_affinity_kj_per_mol": 413}
{"radical": "[CH2]S(=O)C(CSC)C(=O)O", "anion": "[CH2-]S(=O)C(CSC)C(=O)O", "electron_affinity_kj_per_mol": 267}
{"radical": "Cc1ccc(CCC[NH])cc1", "anion": "Cc1ccc(CCC[NH-])cc1", "electron_affinity_kj_per_mol": 92}